## Bond dissociation enthalpies, computed (gas phase, 298.15 K, some bonds left out, from a machine-learned potential, ±3 kJ/mol)

### FC(F)(F)Oc1ccc(-c2cccs2)cc1

| bond | radicals formed | bond dissociation enthalpy (kJ/mol) |
| --- | --- | --- |
| C-F | [F] (fluorine atom) + F[C](F)Oc1ccc(-c2cccs2)cc1 | 531 |
| C-C | FC(F)(F)Oc1cc[c]cc1 + [c]1cccs1 | 516 |
| C-H | FC(F)(F)Oc1ccc(-c2cc[c]s2)cc1 + [H] (hydrogen atom) | 493 |
| C-H | FC(F)(F)Oc1ccc(-c2c[c]cs2)cc1 + [H] (hydrogen atom) | 484 |
| C-H | FC(F)(F)Oc1ccc(-c2[c]ccs2)cc1 + [H] (hydrogen atom) | 482 |
| C-H | FC(F)(F)Oc1[c]cc(-c2cccs2)cc1 + [H] (hydrogen atom) | 477 |
| C-H | FC(F)(F)Oc1c[c]c(-c2cccs2)cc1 + [H] (hydrogen atom) | 474 |
| C-O | [O]C(F)(F)F + [c]1ccc(-c2cccs2)cc1 | 461 |
| C-O | F[C](F)F + [O]c1ccc(-c2cccs2)cc1 | 324 |

### CC(C)(C)C1C=COC1

| bond | radicals formed | bond dissociation enthalpy (kJ/mol) |
| --- | --- | --- |
| C-H | CC(C)(C)C1[C]=COC1 + [H] (hydrogen atom) | 493 |
| C-H | CC(C)(C)C1C=[C]OC1 + [H] (hydrogen atom) | 485 |
| C-H | [CH2]C(C)(C)C1C=COC1 + [H] (hydrogen atom) | 426 |
| C-H | CC(C)(C)C1[CH]OC=C1 + [H] (hydrogen atom) | 391 |
| C-C | [CH3] (methyl radical) + C[C](C)C1C=COC1 | 364 |
| C-H | CC(C)(C)[C]1C=COC1 + [H] (hydrogen atom) | 343 |
| C-C | C[C](C)C (tert-butyl radical) + [CH]1C=COC1 | 289 |

### c1ccc(Cc2ccc(C3CC3)nc2)cc1

| bond | radicals formed | bond dissociation enthalpy (kJ/mol) |
| --- | --- | --- |
| C-H | [c]1ccc(Cc2ccc(C3CC3)nc2)cc1 + [H] (hydrogen atom) | 472 |
| C-H | [c]1ccccc1Cc1ccc(C2CC2)nc1 + [H] (hydrogen atom) | 472 |
| C-H | [c]1cc(Cc2ccccc2)cnc1C1CC1 + [H] (hydrogen atom) | 471 |
| C-H | [c]1cccc(Cc2ccc(C3CC3)nc2)c1 + [H] (hydrogen atom) | 471 |
| C-H | [c]1cc(C2CC2)ncc1Cc1ccccc1 + [H] (hydrogen atom) | 469 |
| C-C | [c]1ccc(Cc2ccccc2)cn1 + [CH]1CC1 | 464 |
| C-H | [CH]1CC1c1ccc(Cc2ccccc2)cn1 + [H] (hydrogen atom) | 455 |
| C-H | [c]1nc(C2CC2)ccc1Cc1ccccc1 + [H] (hydrogen atom) | 446 |
| C-H | c1ccc(Cc2ccc([C]3CC3)nc2)cc1 + [H] (hydrogen atom) | 423 |
| C-C | [CH2]c1ccccc1 (benzyl radical) + [c]1ccc(C2CC2)nc1 | 384 |
| C-C | [c]1ccccc1 (phenyl radical) + [CH2]c1ccc(C2CC2)nc1 | 378 |
| C-H | [CH](c1ccccc1)c1ccc(C2CC2)nc1 + [H] (hydrogen atom) | 346 |

### C#CC1Cc2nnn(C(F)F)c2CC1[N+](=O)[O-]

| bond | radicals formed | bond dissociation enthalpy (kJ/mol) |
| --- | --- | --- |
| C-H | [C]#CC1Cc2nnn(C(F)F)c2CC1[N+](=O)[O-] + [H] (hydrogen atom) | 560 |
| C-C | [C]#C + O=[N+]([O-])C1[CH]Cc2nnn(C(F)F)c2C1 | 516 |
| C-F | C#CC1Cc2nnn([CH]F)c2CC1[N+](=O)[O-] + [F] (fluorine atom) | 497 |
| C-H | C#CC1Cc2nnn([C](F)F)c2CC1[N+](=O)[O-] + [H] (hydrogen atom) | 443 |
| C-H | C#CC1Cc2nnn(C(F)F)c2C[C]1[N+](=O)[O-] + [H] (hydrogen atom) | 403 |
| C-N | C#CC1CC2=C(CC1[N+](=O)[O-])[N]N=N2 + F[CH]F | 395 |
| C-H | C#CC1[CH]c2nnn(C(F)F)c2CC1[N+](=O)[O-] + [H] (hydrogen atom) | 385 |
| C-H | C#CC1Cc2nnn(C(F)F)c2[CH]C1[N+](=O)[O-] + [H] (hydrogen atom) | 372 |
| C-H | C#C[C]1Cc2nnn(C(F)F)c2CC1[N+](=O)[O-] + [H] (hydrogen atom) | 369 |

### CN(C)c1nc(N)cc(CO)c1C=NO

| bond | radicals formed | bond dissociation enthalpy (kJ/mol) |
| --- | --- | --- |
| C-H | CN(C)c1nc(N)[c]c(CO)c1C=NO + [H] (hydrogen atom) | 478 |
| C-C | CN(C)c1[c]c(CO)cc(N)n1 + [CH]=NO | 469 |
| O-H | CN(C)c1nc(N)cc(C[O])c1C=NO + [H] (hydrogen atom) | 448 |
| C-N | CN(C)c1n[c]cc(CO)c1C=NO + [NH2] (amino radical) | 444 |
| C-C | CN(C)c1nc(N)c[c]c1C=NO + [CH2]O | 429 |
| N-H | CN(C)c1nc([NH])cc(CO)c1C=NO + [H] (hydrogen atom) | 393 |
| C-N | C[N]C + Nc1cc(CO)c(C=NO)[c]n1 | 392 |
| C-H | [CH2]N(C)c1nc(N)cc(CO)c1C=NO + [H] (hydrogen atom) | 385 |
| O-H | CN(C)c1nc(N)cc(CO)c1C=N[O] + [H] (hydrogen atom) | 364 |
| C-O | [CH2]c1cc(N)nc(N(C)C)c1C=NO + [OH] (hydroxyl radical) | 362 |
| C-H | CN(C)c1nc(N)cc([CH]O)c1C=NO + [H] (hydrogen atom) | 342 |
| C-N | [CH3] (methyl radical) + C[N]c1nc(N)cc(CO)c1C=NO | 291 |
| N-O | CN(C)c1nc(N)cc(CO)c1C=[N] + [OH] (hydroxyl radical) | 260 |

### Clc1ccc(Cl)c(COC2(Cl)CCS2)c1

| bond | radicals formed | bond dissociation enthalpy (kJ/mol) |
| --- | --- | --- |
| C-H | Clc1[c]c(COC2(Cl)CCS2)c(Cl)cc1 + [H] (hydrogen atom) | 483 |
| C-H | Clc1[c]cc(Cl)c(COC2(Cl)CCS2)c1 + [H] (hydrogen atom) | 481 |
| C-H | Clc1c[c]c(Cl)c(COC2(Cl)CCS2)c1 + [H] (hydrogen atom) | 480 |
| C-C | Clc1[c]cc(Cl)cc1 + [CH2]OC1(Cl)CCS1 | 436 |
| C-H | Clc1ccc(Cl)c(COC2(Cl)[CH]CS2)c1 + [H] (hydrogen atom) | 422 |
| C-Cl | Clc1cc[c]c(COC2(Cl)CCS2)c1 + [Cl] (chlorine atom) | 409 |
| C-Cl | [Cl] (chlorine atom) + Clc1cc[c]cc1COC1(Cl)CCS1 | 406 |
| C-H | Clc1ccc(Cl)c(COC2(Cl)C[CH]S2)c1 + [H] (hydrogen atom) | 401 |
| C-H | Clc1ccc(Cl)c([CH]OC2(Cl)CCS2)c1 + [H] (hydrogen atom) | 359 |
| C-O | [O]Cc1cc(Cl)ccc1Cl + Cl[C]1CCS1 | 354 |
| C-Cl | Clc1ccc(Cl)c(CO[C]2CCS2)c1 + [Cl] (chlorine atom) | 335 |